Conformers, calculated (gas phase, atoms numbered as in the SMILES, hydrogens last, ±0.1 kcal/mol)

O=C(O)[C@H](Cc1ccccc1)[C@@H]1CO1:

conformer: shape | ΔE (kcal/mol)
1: O1-C2-O3-H15 0°; O1-C2-C4-C5 43°; C2-C4-C5-C6 66°; C4-C5-C6-C7 80°; C2-C4-C12-C13 -94° | 0.00
2: O1-C2-O3-H15 0°; O1-C2-C4-C5 124°; C2-C4-C5-C6 -63°; C4-C5-C6-C7 -89°; C2-C4-C12-C13 -101° | 0.21
3: O1-C2-O3-H15 2°; O1-C2-C4-C5 46°; C2-C4-C5-C6 66°; C4-C5-C6-C7 -96°; C2-C4-C12-C13 38° | 0.55
4: O1-C2-O3-H15 176°; O1-C2-C4-C5 -21°; C2-C4-C5-C6 -77°; C4-C5-C6-C7 -97°; C2-C4-C12-C13 34°; hydrogen bond O3-H···O14 1.74 Å | 0.68
5: O1-C2-O3-H15 0°; O1-C2-C4-C5 -130°; C2-C4-C5-C6 61°; C4-C5-C6-C7 -99°; C2-C4-C12-C13 -90° | 0.94

O=C(O)[C@H](Cc1ccccc1)c1ccncc1:

1: O1-C2-O3-H18 1°; O1-C2-C4-C5 31°; C2-C4-C5-C6 175°; C4-C5-C6-C7 -85°; C2-C4-C12-C13 -133° | 0.00
2: O1-C2-O3-H18 1°; O1-C2-C4-C5 40°; C2-C4-C5-C6 67°; C4-C5-C6-C7 -94°; C2-C4-C12-C13 -127° | 0.08
3: O1-C2-O3-H18 -1°; O1-C2-C4-C5 -129°; C2-C4-C5-C6 172°; C4-C5-C6-C7 -81°; C2-C4-C12-C13 -121° | 1.21
4: O1-C2-O3-H18 0°; O1-C2-C4-C5 -14°; C2-C4-C5-C6 -77°; C4-C5-C6-C7 -93°; C2-C4-C12-C13 -139° | 1.52
5: O1-C2-O3-H18 -1°; O1-C2-C4-C5 -131°; C2-C4-C5-C6 59°; C4-C5-C6-C7 77°; C2-C4-C12-C13 70° | 1.62